Enthalpies of isomers of C13H23NO (calculated, isolated molecules, 298.15 K, machine-learned potential, ±1 kJ/mol)

isomer,relative enthalpy (kJ/mol)
CC(=O)[C@@H]1CCC[C@@H]2CCNC[C@H]2[C@@H]1C,0
CC(=O)[C@@H]1CCC[C@@H]2CCNC[C@H]2[C@H]1C,5
CC(=O)[C@@H]1CCC[C@@H]2CCNC[C@@H]2[C@H]1C,6
CC(=O)[C@@H]1CCC[C@@H]2CCNC[C@@H]2[C@@H]1C,9